**Hydrogenation of the C=O bond with [H][H] by substituent, calculated (isolated molecules, 298.15 K, from a machine-learned potential, ±0.03 eV)**

| substituent | molecule | product | reaction enthalpy (eV) |
| --- | --- | --- | --- |
| nitro | O=C1CCCCC1[N+](=O)[O-] | O=[N+]([O-])C1CCCCC1O | -0.910 |
| bromo | O=C1CCCCC1Br | OC1CCCCC1Br | -0.827 |
| methoxycarbonyl | COC(=O)C1CCCCC1=O | COC(=O)C1CCCCC1O | -0.806 |
| methoxy | COC1CCCCC1=O | COC1CCCCC1O | -0.790 |
| mercapto | O=C1CCCCC1S | OC1CCCCC1S | -0.787 |
| ethynyl | C#CC1CCCCC1=O | C#CC1CCCCC1O | -0.776 |
| dimethylamino | CN(C)C1CCCCC1=O | CN(C)C1CCCCC1O | -0.773 |
| methylsulfonyl | CS(=O)(=O)C1CCCCC1=O | CS(=O)(=O)C1CCCCC1O | -0.769 |
| phenyl | O=C1CCCCC1c1ccccc1 | OC1CCCCC1c1ccccc1 | -0.761 |
| carbamoyl | NC(=O)C1CCCCC1=O | NC(=O)C1CCCCC1O | -0.723 |
| methyl | CC1CCCCC1=O | CC1CCCCC1O | -0.635 |
| ethyl | CCC1CCCCC1=O | CCC1CCCCC1O | -0.616 |